Calculated proton affinities (isolated molecules, 298.15 K, ±2 kJ/mol):

**CC(=O)NCC=CC(=O)CF**

ion formed: atom | proton affinity (kJ/mol)
CC(=[OH+])NCC=CC(=O)CF: O | 922

**CC(=O)NCC=CC(=O)CN**

CC(=O)NCC=CC(=O)C[NH3+]: N | 981
CC(=[OH+])NCC=CC(=O)CN: O | 946

**CC(=O)NCC=CC(=O)CN(C)C**

CC(=O)NCC=CC(=O)C[NH+](C)C: N | 1007
CC(=[OH+])NCC=CC(=O)CN(C)C: O | 945

**CC(=O)NCC=CC(=O)CO**

CC(=[OH+])NCC=CC(=O)CO: O | 910
CC(=O)NCC=CC(=[OH+])CO: O | 885
CC(=O)NCC=CC(=O)C[OH2+]: O | 871